Calculated dissociation curves (gas phase, molecules kept rigid in the shapes that they have in contact, zero with the same shapes far apart, ±0.1 kcal/mol)

S (hydrogen sulfide) and O=S=O (sulfur dioxide), S···S:

| distance (Å) | interaction energy (kcal/mol) |
| --- | --- |
| 3.03 | -1.5 |
| 3.23 | -2.6 |
| 3.43 | -2.9 |
| 3.63 | -2.7 |
| 3.83 | -2.4 |
| 4.13 | -1.9 |
| 4.43 | -1.4 |
| 4.93 | -0.9 |
| 5.43 | -0.5 |
| 6.43 | -0.2 |
| 7.43 | -0.1 |
| 9.43 | 0.0 |

C[S@@](=O)CCF and ClC(Cl)Cl (chloroform), C···Cl:

| distance (Å) | interaction energy (kcal/mol) |
| --- | --- |
| 3.39 | -2.1 |
| 3.59 | -4.0 |
| 3.79 | -4.4 |
| 3.99 | -4.2 |
| 4.19 | -3.7 |
| 4.49 | -2.8 |
| 4.79 | -2.1 |
| 5.29 | -1.3 |
| 5.79 | -0.8 |
| 6.79 | -0.4 |
| 7.79 | -0.2 |
| 9.79 | -0.1 |

COCCCF and c1cnc[nH]1, F···H:

| distance (Å) | interaction energy (kcal/mol) |
| --- | --- |
| 1.55 | -3.8 |
| 1.75 | -7.2 |
| 1.95 | -7.9 |
| 2.15 | -7.5 |
| 2.35 | -6.8 |
| 2.65 | -5.5 |
| 2.95 | -4.3 |
| 3.45 | -2.9 |
| 3.95 | -2.0 |
| 4.95 | -0.9 |
| 5.95 | -0.4 |
| 7.95 | -0.1 |

CC#N (acetonitrile) and FC(F)F (fluoroform), C···C:

| distance (Å) | interaction energy (kcal/mol) |
| --- | --- |
| 2.91 | -1.9 |
| 3.11 | -3.8 |
| 3.31 | -4.2 |
| 3.51 | -4.0 |
| 3.71 | -3.5 |
| 4.01 | -2.8 |
| 4.31 | -2.2 |
| 4.81 | -1.4 |
| 5.31 | -1.0 |
| 6.31 | -0.5 |
| 7.31 | -0.3 |
| 9.31 | -0.1 |